## Geometry and vibrations of O=C(OC1CCCC1)[C@H]1CC[C@H]2CCCCO[C@@H]21, C15H24O3 (calculated, isolated molecules, Å, at the energy minimum)

Harmonic vibrations (cm^-1): 16, 33, 38, 49, 78, 85, 120, 139, 180, 209, 229, 271, 295, 315, 341, 357, 365, 396, 437, 458, 481, 528, 565, 644, 657, 695, 722, 760, 779, 811, 816, 820, 855, 887, 894, 900, 909, 918, 934, 950, 955, 984, 988, 1000, 1018, 1023, 1028, 1053, 1069, 1082, 1098, 1103, 1112, 1137, 1143, 1168, 1184, 1199, 1202, 1213, 1215, 1230, 1240, 1258, 1262, 1267, 1275, 1304, 1315, 1318, 1321, 1324, 1330, 1341, 1349, 1355, 1362, 1366, 1376, 1383, 1394, 1399, 1405, 1411, 1424, 1480, 1481, 1488, 1493, 1494, 1497, 1499, 1506, 1512, 1522, 1780, 2964, 2971, 3019, 3022, 3028, 3028, 3040, 3051, 3057, 3058, 3059, 3062, 3074, 3075, 3079, 3098, 3098, 3100, 3104, 3113, 3118, 3121, 3126, 3128
Zero-point energy: 989 kJ/mol
Entropy at 298.15 K (vibrations below 60 cm^-1 counted as 60): 549.1 J/(mol K)
Rotational constants (GHz): 0.617, 0.311, 0.248

42
C15H24O3
O 1.3917 0.8451 2.3625
C 1.1906 1.1184 1.2047
O 0.2640 1.9999 0.7943
C -0.6084 2.5300 1.8191
C -1.6981 1.5150 2.1260
C -2.6111 1.5677 0.8903
C -2.4175 2.9811 0.2853
C -1.3670 3.6724 1.1725
C 1.8769 0.4849 0.0220
C 3.1179 -0.3148 0.4284
C 2.5951 -1.7382 0.6051
C 1.6115 -1.8939 -0.5519
C 0.6851 -3.1015 -0.4476
C -0.6053 -2.9943 -1.2697
C -0.4713 -2.2676 -2.6091
C -0.5226 -0.7470 -2.5038
O 0.6191 -0.1275 -1.9434
C 0.8987 -0.5352 -0.6196
H -0.0070 2.8081 2.6805
H -2.2316 1.8499 3.0175
H -1.2930 0.5270 2.3358
H -2.3072 0.8098 0.1690
H -3.6487 1.3668 1.1497
H -2.0530 2.9058 -0.7371
H -3.3474 3.5454 0.2578
H -0.7071 4.3400 0.6224
H -1.8482 4.2479 1.9645
H 2.0772 1.2613 -0.7138
H 3.8463 -0.2857 -0.3828
H 3.5832 0.0849 1.3263
H 3.3811 -2.4927 0.5954
H 2.0631 -1.8181 1.5564
H 2.1871 -1.9564 -1.4807
H 0.4189 -3.2557 0.6014
H 1.2409 -3.9902 -0.7538
H -1.3696 -2.4769 -0.6831
H -0.9927 -3.9997 -1.4402
H 0.4389 -2.5696 -3.1327
H -1.3106 -2.5550 -3.2475
H -1.4107 -0.4638 -1.9218
H -0.6169 -0.3104 -3.4967
H -0.0423 -0.5671 -0.0515